Electron affinities of radicals (calculated, isolated molecules, 298.15 K, ±2 kJ/mol):

radical: anion | electron affinity (kJ/mol)
N#Cc1cccc(C([O])=O)c1: N#Cc1cccc(C(=O)[O-])c1 | 394